Computed conformers (gas phase, atoms numbered as in the SMILES, hydrogens last, ±0.4 kJ/mol)

FC(F)c1cccc2nccnc12:

conformer: shape; energy above the lowest (kJ/mol)
1: F1-C2-C4-C5 -21°; 0.0
2: F1-C2-C4-C5 -120°; 11.5

FC(F)c1ccccc1Br:

1: F1-C2-C4-C5 18°; 0.0
2: F1-C2-C4-C5 -120°; 8.5

FC(F)c1ccccc1C#C[C@H]1CCc2oncc2C1:

1: F1-C2-C4-C5 17°; 0.0
2: F1-C2-C4-C5 102°; 3.7
3: F1-C2-C4-C5 -19°; 6.0
4: F1-C2-C4-C5 -97°; 6.4
5: F1-C2-C4-C5 -120°; 11.0

FC(F)c1ccccc1/C=N/OC#Cc1ccccc1:

conformer: shape | energy above the lowest (kJ/mol)
1: F1-C2-C4-C5 -120°; C8-C9-C10-N11 2°; C10-N11-O12-C13 -179° | 0.0
2: F1-C2-C4-C5 -120°; C8-C9-C10-N11 1°; C10-N11-O12-C13 -179° | 0.2
3: F1-C2-C4-C5 -4°; C8-C9-C10-N11 15°; C10-N11-O12-C13 -178° | 2.9
4: F1-C2-C4-C5 5°; C8-C9-C10-N11 -16°; C10-N11-O12-C13 180° | 2.9
5: F1-C2-C4-C5 -104°; C8-C9-C10-N11 -175°; C10-N11-O12-C13 -179° | 3.0

FC(F)c1ccccc1CSc1ncsn1:

1: F1-C2-C4-C5 -114°; C8-C9-C10-S11 -51°; C9-C10-S11-C12 -70°; C10-S11-C12-N13 174° | 0.0
2: F1-C2-C4-C5 -116°; C8-C9-C10-S11 -111°; C9-C10-S11-C12 75°; C10-S11-C12-N13 -172° | 2.1
3: F1-C2-C4-C5 -104°; C8-C9-C10-S11 -96°; C9-C10-S11-C12 -176°; C10-S11-C12-N13 177° | 2.8
4: F1-C2-C4-C5 -111°; C8-C9-C10-S11 -51°; C9-C10-S11-C12 -66°; C10-S11-C12-N13 -17° | 3.8
5: F1-C2-C4-C5 -116°; C8-C9-C10-S11 -109°; C9-C10-S11-C12 69°; C10-S11-C12-N13 27° | 5.7

FC(F)c1ccccc1NCc1ccccc1:

1: F1-C2-C4-C5 120°; C8-C9-N10-C11 -10°; C9-N10-C11-C12 77°; N10-C11-C12-C13 25° | 0.0
2: F1-C2-C4-C5 0°; C8-C9-N10-C11 9°; C9-N10-C11-C12 -76°; N10-C11-C12-C13 -30° | 0.1
3: F1-C2-C4-C5 118°; C8-C9-N10-C11 -7°; C9-N10-C11-C12 -177°; N10-C11-C12-C13 -55° | 1.1
4: F1-C2-C4-C5 0°; C8-C9-N10-C11 10°; C9-N10-C11-C12 176°; N10-C11-C12-C13 82° | 1.2